Bond lengths and angles of OCC[SiH2]c1ccncc1 (computed, isolated molecules, atoms numbered as in the SMILES, hydrogens last)

bond	length (Å)
O1-C2	1.425
C2-C3	1.523
C3-Si4	1.879
Si4-C5	1.870
C5:C6	1.397
C6:C7	1.391
C7:N8	1.334
N8:C9	1.336
C9:C10	1.390
C10:C5	1.399
O1-H11	0.959
C2-H12	1.089
C2-H13	1.092
C3-H14	1.093
C3-H15	1.094
Si4-H16	1.479
Si4-H17	1.475
C6-H18	1.082
C7-H19	1.083
C9-H20	1.083
C10-H21	1.082

angle	value (degrees)
O1-C2-C3	112.2
C2-C3-Si4	112.7
C3-Si4-C5	110.5
Si4-C5-C6	121.1
Si4-C5-C10	122.4
C6-C5-C10	116.5
C5-C6-C7	119.7
C6-C7-N8	123.7
C7-N8-C9	116.7
N8-C9-C10	123.9
C9-C10-C5	119.5